Bond dissociation enthalpy by substituent (computed, isolated molecules, 298.15 K, from a machine-learned potential, ±0.5 kcal/mol):

substituent,molecule,product,bond dissociation enthalpy (kcal/mol)
dimethylamino,COC(=O)CCCCCN(C)C,COC(=O)C[CH]CCCN(C)C + [H],98.6
mercapto,COC(=O)CCCCCS,COC(=O)C[CH]CCCS + [H],99.3
isopropyl,COC(=O)CCCCCC(C)C,COC(=O)C[CH]CCCC(C)C + [H],99.8
cyclopropyl,COC(=O)CCCCCC1CC1,COC(=O)C[CH]CCCC1CC1 + [H],100.0
ethyl,CCCCCCCC(=O)OC,CCCCC[CH]CC(=O)OC + [H],100.1